Bonds broken and formed, calculated (isolated molecules, 298.15 K, bond dissociation enthalpies in kJ/mol, from a machine-learned potential, ±2 kJ/mol)

C=Cc1ccc(C=O)o1 + C → C=CC + O=Cc1ccco1
Broken: C-C in C=Cc1ccc(C=O)o1 528.5, C-H in C 438.0
Formed: C-C in C=CC 423.0, C-H in O=Cc1ccco1 501.0
ΔH = 966.5 - 924.0 = 42.5 kJ/mol